Tautomers, computed (isolated molecules, 298.15 K, ±2 kJ/mol):

| tautomer A | tautomer B | ΔH (A to B) (kJ/mol) | ΔG (A to B) (kJ/mol) | B at equilibrium (%) |
| --- | --- | --- | --- | --- |
| C=CC(CN)OC(O)=CC#N | C=CC(CN)OC(=O)CC#N | -65 | -69 | >99 |